## Electron affinities of radicals, calculated (gas phase, 298.15 K, from a machine-learned potential, ±0.5 kcal/mol)

{"radical": "CC(=O)[C]1CCCS1", "anion": "CC(=O)[C-]1CCCS1", "electron_affinity_kcal_per_mol": 32.0}
{"radical": "CC[C]1NC(=O)NC1=O", "anion": "CC[c-]1[nH]c(=O)[nH]c1=O", "electron_affinity_kcal_per_mol": 37.1}
{"radical": "[CH2]C(=O)NCCC(C)C(F)(F)F", "anion": "[CH2-]C(=O)NCCC(C)C(F)(F)F", "electron_affinity_kcal_per_mol": 44.1}
{"radical": "[CH2]C(=O)C1CCCS1", "anion": "[CH2-]C(=O)C1CCCS1", "electron_affinity_kcal_per_mol": 46.4}
{"radical": "CCC1=C[N]c2cc(CC)ccc21", "anion": "CCc1ccc2c(CC)c[n-]c2c1", "electron_affinity_kcal_per_mol": 52.7}
{"radical": "[O]CC[N+](=O)[O-]", "anion": "O=[N+]([O-])CC[O-]", "electron_affinity_kcal_per_mol": 61.4}
{"radical": "[O]CC(C[N+](=O)[O-])C(F)F", "anion": "O=[N+]([O-])CC(C[O-])C(F)F", "electron_affinity_kcal_per_mol": 65.5}
{"radical": "CC(=O)[N]CCC(C)C(F)(F)F", "anion": "CC(=O)[N-]CCC(C)C(F)(F)F", "electron_affinity_kcal_per_mol": 69.1}
{"radical": "[O]c1nnn(CO)n1", "anion": "[O-]c1nnn(CO)n1", "electron_affinity_kcal_per_mol": 71.6}
{"radical": "CCC1[N]C(=O)NC1=O", "anion": "CCC1[N-]C(=O)NC1=O", "electron_affinity_kcal_per_mol": 74.3}
{"radical": "CCC1NC(=O)[N]C1=O", "anion": "CCC1NC(=O)[N-]C1=O", "electron_affinity_kcal_per_mol": 91.8}